Reaction energies (calculated, isolated molecules, 298.15 K, from a machine-learned potential, ±2 kJ/mol)

reaction,type,reaction enthalpy (kJ/mol),Gibbs energy of reaction (kJ/mol)
CC(=N)OCCCl + ClCl ⇌ N=C(CCl)OCCCl + Cl,chlorination of a saturated carbon,-108.3,-105.2
NC(=O)C1CC(N)C1 + C ⇌ CC1CC(N)C1 + NC=O,exchange of groups with methane,38.3,31.3
C=C(C)CC(=NC)OC + [H][H] ⇌ C=C(C)CC(NC)OC,hydrogenation of the C=N bond,-51.9,-15.9